**Computed electron affinities of radicals (gas phase, 298.15 K, ±0.5 kcal/mol)**

radical: anion, electron affinity (kcal/mol)
C=C(C=CC[NH])CC: C=C(C=CC[NH-])CC, 24.6
C=C(C=CCC[O])OC: C=C(C=CCC[O-])OC, 45.8
C=C([CH]C#N)C=CF: C=C(C=CF)[CH-]C#N, 46.7
C=C(C)C=C[S]: C=C(C)C=C[S-], 51.3
C=C(C=CC#N)C[O]: C=C(C=CC#N)C[O-], 60.0
C=C(C=CCF)C([NH])=O: C=C(C=CCF)C([NH-])=O, 71.3